## Bond dissociation enthalpies, computed (isolated molecules, 298.15 K, some bonds left out, ±0.6 kcal/mol)

### c1cc(C2CC2)c2cc(C3CC3)ccc2c1

bond: radicals formed | bond dissociation enthalpy (kcal/mol)
- C-H: [c]1ccc(C2CC2)c2cc(C3CC3)ccc12 + [H] | 113.1
- C-C: [c]1ccc2cccc(C3CC3)c2c1 + [CH]1CC1 | 112.8
- C-H: [c]1cc(C2CC2)cc2c(C3CC3)cccc12 + [H] | 112.7
- C-H: [c]1cc(C2CC2)c2cc(C3CC3)ccc2c1 + [H] | 112.6
- C-H: [c]1ccc2ccc(C3CC3)cc2c1C1CC1 + [H] | 112.4
- C-C: [c]1cccc2ccc(C3CC3)cc12 + [CH]1CC1 | 112.3
- C-H: [c]1c(C2CC2)ccc2cccc(C3CC3)c12 + [H] | 112.3
- C-H: [c]1cc2cccc(C3CC3)c2cc1C1CC1 + [H] | 112.0
- C-H: [CH]1CC1c1cccc2ccc(C3CC3)cc12 + [H] | 108.6
- C-H: [CH]1CC1c1ccc2cccc(C3CC3)c2c1 + [H] | 108.1
- C-H: c1cc(C2CC2)c2cc([C]3CC3)ccc2c1 + [H] | 96.6
- C-H: c1cc([C]2CC2)c2cc(C3CC3)ccc2c1 + [H] | 95.2

### C#CCc1ccc([Si](C)(C)C)cc1

- C-H: [C]#CCc1ccc([Si](C)(C)C)cc1 + [H] | 133.2
- C-H: C#CCc1[c]cc([Si](C)(C)C)cc1 + [H] | 112.4
- C-C: [C]#C + [CH2]c1ccc([Si](C)(C)C)cc1 | 111.4
- C-H: C#CCc1c[c]c([Si](C)(C)C)cc1 + [H] | 110.7
- C-Si: C#CCc1cc[c]cc1 + C[Si](C)C | 103.4
- C-H: C#CCc1ccc([Si]([CH2])(C)C)cc1 + [H] | 101.4
- C-Si: C#CCc1ccc([Si](C)C)cc1 + [CH3] | 91.3
- C-C: C#C[CH2] + C[Si](C)(C)c1cc[c]cc1 | 90.4
- C-H: C#C[CH]c1ccc([Si](C)(C)C)cc1 + [H] | 78.8

### C#Cc1ccc(C(=O)OO)cc1

- C-C: [C]#C + O=C(OO)c1cc[c]cc1 | 139.6
- C-H: [C]#Cc1ccc(C(=O)OO)cc1 + [H] | 132.2
- C-H: C#Cc1[c]cc(C(=O)OO)cc1 + [H] | 114.6
- C-H: C#Cc1c[c]c(C(=O)OO)cc1 + [H] | 114.2
- O-H: C#Cc1ccc(C(=O)O[O])cc1 + [H] | 97.4
- C-O: C#Cc1ccc([C]=O)cc1 + [O]O | 82.3
- O-O: C#Cc1ccc(C([O])=O)cc1 + [OH] | 45.4

### C#Cc1ccc(Cc2ccccc2)cc1

- C-C: [C]#C + [c]1ccc(Cc2ccccc2)cc1 | 140.1
- C-H: [C]#Cc1ccc(Cc2ccccc2)cc1 + [H] | 130.0
- C-H: C#Cc1[c]cc(Cc2ccccc2)cc1 + [H] | 113.8
- C-H: C#Cc1c[c]c(Cc2ccccc2)cc1 + [H] | 113.1
- C-H: C#Cc1ccc(Cc2cc[c]cc2)cc1 + [H] | 112.9
- C-H: C#Cc1ccc(Cc2[c]cccc2)cc1 + [H] | 112.6
- C-H: C#Cc1ccc(Cc2c[c]ccc2)cc1 + [H] | 112.5
- C-C: C#Cc1cc[c]cc1 + [CH2]c1ccccc1 | 91.0
- C-C: C#Cc1ccc([CH2])cc1 + [c]1ccccc1 | 89.4
- C-H: C#Cc1ccc([CH]c2ccccc2)cc1 + [H] | 82.3

### C#Cc1ccc(OOC)cc1

- C-C: [C]#C + COOc1cc[c]cc1 | 140.9
- C-H: [C]#Cc1ccc(OOC)cc1 + [H] | 128.9
- C-H: C#Cc1c[c]c(OOC)cc1 + [H] | 114.4
- C-H: C#Cc1[c]cc(OOC)cc1 + [H] | 113.9
- C-O: C#Cc1cc[c]cc1 + CO[O] | 83.1
- C-O: C#Cc1ccc(O[O])cc1 + [CH3] | 68.4
- O-O: C#Cc1ccc([O])cc1 + C[O] | 16.0

### C=Cc1ccc(-c2ccncc2)cc1

- C-C: C=Cc1cc[c]cc1 + [c]1ccncc1 | 118.1
- C-C: [CH]=C + [c]1ccc(-c2ccncc2)cc1 | 116.4
- C-H: C=Cc1[c]cc(-c2ccncc2)cc1 + [H] | 113.0
- C-H: C=Cc1ccc(-c2[c]cncc2)cc1 + [H] | 113.0
- C-H: C=Cc1c[c]c(-c2ccncc2)cc1 + [H] | 112.6
- C-H: [CH]=Cc1ccc(-c2ccncc2)cc1 + [H] | 111.0
- C-H: C=Cc1ccc(-c2c[c]ncc2)cc1 + [H] | 107.4
- C-H: C=[C]c1ccc(-c2ccncc2)cc1 + [H] | 102.4

### C=Cc1ccc(C(N)=O)cc1

- C-C: [CH]=C + NC(=O)c1cc[c]cc1 | 116.2
- C-H: C=Cc1[c]cc(C(N)=O)cc1 + [H] | 112.3
- C-H: [CH]=Cc1ccc(C(N)=O)cc1 + [H] | 110.9
- C-H: C=Cc1c[c]c(C(N)=O)cc1 + [H] | 110.8
- N-H: C=Cc1ccc(C([NH])=O)cc1 + [H] | 110.3
- C-H: C=[C]c1ccc(C(N)=O)cc1 + [H] | 102.4
- C-C: C=Cc1cc[c]cc1 + N[C]=O | 101.0
- C-N: C=Cc1ccc([C]=O)cc1 + [NH2] | 97.8

### C=Cc1ccc(CO)cc1

- C-C: [CH]=C + OCc1cc[c]cc1 | 116.0
- C-H: C=Cc1c[c]c(CO)cc1 + [H] | 113.4
- C-H: C=Cc1[c]cc(CO)cc1 + [H] | 112.8
- C-H: [CH]=Cc1ccc(CO)cc1 + [H] | 110.9
- O-H: C=Cc1ccc(C[O])cc1 + [H] | 105.1
- C-H: C=[C]c1ccc(CO)cc1 + [H] | 103.0
- C-C: C=Cc1cc[c]cc1 + [CH2]O | 99.4
- C-H: C=Cc1ccc([CH]O)cc1 + [H] | 81.7
- C-O: [CH2]c1ccc(C=C)cc1 + [OH] | 79.7